Distorted molecules, calculated positions (Å) and forces (eV/Å, ±0.009). Atoms in the order of the SMILES, hydrogens last

CC(=O)N/C=C/C=C/C=C\c1cccs1:

Energy above the relaxed shape: 1.351 eV

atom  x (Å)   y (Å)   z (Å)   Fx (eV/Å)  Fy (eV/Å)  Fz (eV/Å)
C1    -0.875  -1.772  5.787   -0.080     0.286      -0.289
C2    -0.077  -2.104  4.552   1.442      -2.845     1.742
O3    0.678   -3.052  4.496   0.728      -1.557     1.151
N4    -0.153  -1.420  3.462   -7.530     9.453      0.881
C5    0.358   -1.447  2.262   2.574      -2.081     -2.470
C6    0.195   -0.635  1.204   -0.283     0.250      0.236
C7    0.872   -0.855  -0.048  0.018      -0.076     0.074
C8    0.739   -0.058  -1.131  -0.015     0.021      0.004
C9    1.463   -0.288  -2.357  -0.005     0.012      -0.024
C10   1.344   0.403   -3.512  0.008      -0.022     0.035
C11   0.392   1.468   -3.793  -0.028     -0.002     0.003
C12   -0.902  1.647   -3.361  0.016      0.012      -0.015
C13   -1.513  2.811   -3.896  0.020      -0.007     0.001
C14   -0.683  3.502   -4.733  -0.002     -0.026     0.014
S15   0.840   2.737   -4.874  -0.009     0.013      -0.002
H16   -1.622  -2.549  5.933   0.009      -0.013     -0.041
H17   -0.207  -1.785  6.644   0.043      -0.016     -0.063
H18   -1.373  -0.807  5.728   -0.020     0.012      0.019
H19   -0.909  -0.490  3.589   2.738      -3.337     -0.513
H20   1.004   -2.313  2.241   0.402      -0.121     -0.762
H21   -0.463  0.225   1.278   -0.020     0.014      0.026
H22   1.523   -1.721  -0.110  -0.005     0.004      0.008
H23   0.091   0.808   -1.070  0.000      0.003      -0.006
H24   2.201   -1.082  -2.330  -0.003     0.005      -0.001
H25   2.025   0.154   -4.317  0.005      0.002      -0.004
H26   -1.408  0.941   -2.720  0.002      0.001      0.002
H27   -2.525  3.115   -3.679  -0.008     0.003      0.001
H28   -0.887  4.411   -5.270  0.001      0.012      -0.009

CC(=O)/C=C/C[SiH3]:

Energy above the relaxed shape: 10.799 eV

atom  x (Å)   y (Å)   z (Å)   Fx (eV/Å)  Fy (eV/Å)  Fz (eV/Å)
C1    -0.660  2.877   0.021   2.281      -27.309    10.478
C2    0.486   2.093   -1.030  -11.838    -9.906     9.059
O3    1.128   2.751   -1.567  10.918     10.311     -8.902
C4    0.478   0.525   -1.198  -3.902     4.636      4.504
C5    -0.327  -0.099  -0.348  2.625      -5.942     -1.095
C6    -0.077  -1.853  -0.206  -8.224     5.046      -11.348
Si7   0.636   -2.292  1.160   1.194      -4.487     8.605
H8    -1.489  2.441   -0.174  -5.836     -2.179     -1.291
H9    -0.349  2.308   1.255   -0.772     2.600      -3.673
H10   -0.488  3.604   -0.210  5.482      25.488     -6.589
H11   1.065   0.176   -1.909  2.742      -2.027     -2.787
H12   -1.059  -0.029  0.372   -1.233     2.018      1.274
H13   -1.548  -2.252  -0.382  4.188      0.772      0.801
H14   0.290   -2.050  -1.309  -0.346     -0.230     2.544
H15   2.001   -1.925  1.207   1.169      0.576      0.249
H16   0.519   -3.786  1.173   0.480      0.089      0.009
H17   -0.195  -2.118  2.575   1.073      0.545      -1.839

C=C(C)/C=C\C=N\C(F)(F)F:

Energy above the relaxed shape: 1.224 eV

atom  x (Å)   y (Å)   z (Å)   Fx (eV/Å)  Fy (eV/Å)  Fz (eV/Å)
C1    -1.451  -0.519  1.282   0.296      0.264      -1.459
C2    -0.196  -0.987  1.352   -0.596     -0.140     3.549
C3    0.475   -1.199  2.788   -4.509     4.997      -1.046
C4    0.579   -1.483  0.272   1.089      -0.865     -3.456
C5    0.765   -0.885  -0.970  -1.116     1.068      2.317
C6    0.262   0.507   -1.235  0.215      -1.784     2.851
N7    0.392   0.895   -2.410  0.270      1.981      -2.680
C8    -0.031  2.218   -2.737  0.762      1.522      3.846
F9    -0.589  2.910   -1.652  1.041      -0.323     0.372
F10   -1.027  2.234   -3.510  -1.401     -0.573     -3.368
F11   0.974   3.035   -3.140  -0.736     -1.337     -0.219
H12   -2.040  -0.153  2.099   0.089      -0.098     0.500
H13   -1.905  -0.411  0.296   -0.028     -0.121     0.229
H14   -0.306  -0.817  3.605   1.866      -0.820     -1.708
H15   1.319   -0.567  2.754   1.159      0.500      0.534
H16   0.686   -2.153  2.939   1.110      -4.164     0.695
H17   0.984   -2.514  0.408   -0.085     0.968      -0.054
H18   1.313   -1.266  -1.811  0.152      -0.574     0.103
H19   -0.156  1.105   -0.379  0.424      -0.499     -1.006

C=C[C@@H](Br)S/C=C\S:

Energy above the relaxed shape: 3.919 eV

atom  x (Å)   y (Å)   z (Å)   Fx (eV/Å)  Fy (eV/Å)  Fz (eV/Å)
C1    -2.085  1.001   1.103   4.542      -1.393     3.001
C2    -0.777  0.778   0.523   -4.008     -0.756     10.376
C3    -0.545  1.160   -0.744  1.902      2.793      -3.517
Br4   0.710   2.721   -0.708  0.800      0.883      0.349
S5    0.227   -0.039  -1.716  -0.708     -1.726     -2.132
C6    1.506   -0.559  -0.740  3.789      -4.643     3.037
C7    1.731   -1.962  -0.062  -8.195     6.490      -5.550
S8    0.497   -3.162  0.141   1.737      -0.816     0.684
H9    -2.928  1.469   0.638   -0.227     -0.051     -0.348
H10   -2.093  0.792   2.350   -0.454     0.552      -3.849
H11   0.049   0.462   1.491   -2.150     0.738      -3.837
H12   -1.303  1.799   -1.194  -0.573     -1.265     -0.394
H13   2.479   0.040   -0.739  -1.552     -0.732     0.058
H14   2.594   -2.045  0.320   6.321      -1.094     2.850
H15   -0.461  -2.454  -0.338  -1.223     1.021      -0.727

C#CC/C=C\C(=O)CCCO:

Energy above the relaxed shape: 0.561 eV

atom  x (Å)   y (Å)   z (Å)   Fx (eV/Å)  Fy (eV/Å)  Fz (eV/Å)
C1    -4.179  -1.581  -3.049  2.064      0.543      1.761
C2    -3.284  -1.335  -2.276  0.324      0.491      0.119
C3    -2.161  -0.945  -1.377  -2.566     -1.795     1.641
C4    -1.176  -0.111  -1.968  2.802      0.986      -0.681
C5    -0.005  0.296   -1.426  0.716      1.361      -1.499
C6    0.439   0.019   -0.073  0.517      -0.287     -0.123
O7    -0.278  -0.656  0.643   0.140      -0.095     0.943
C8    1.838   0.534   0.311   -0.090     -1.825     -0.652
C9    2.285   0.165   1.705   -1.188     0.399      -0.253
C10   1.757   1.100   2.785   0.179      -0.216     0.042
O11   0.356   1.344   2.669   0.704      0.079      0.480
H12   -4.942  -1.798  -3.675  -1.768     -0.537     -1.464
H13   -1.756  -1.868  -0.928  0.154      0.351      -0.263
H14   -2.541  -0.425  -0.476  -0.171     -0.265     -0.381
H15   -1.293  0.162   -2.985  -0.366     0.278      -0.808
H16   0.696   0.930   -2.056  -1.072     -0.874     0.760
H17   2.556   0.118   -0.460  -0.804     0.542      0.704
H18   1.805   1.575   0.225   0.078      1.759      -0.502
H19   3.339   0.168   1.731   1.303      -0.047     0.204
H20   1.939   -0.828  1.854   -0.164     -1.039     0.543
H21   2.092   0.683   3.785   -0.636     0.701      -0.869
H22   2.186   2.079   2.593   0.355      0.103      0.452
H23   -0.033  0.520   2.406   -0.510     -0.612     -0.153

C=C(C)CC(=O)OC(=O)CCl:

Energy above the relaxed shape: 0.979 eV

atom  x (Å)   y (Å)   z (Å)   Fx (eV/Å)  Fy (eV/Å)  Fz (eV/Å)
C1    -2.144  -0.566  1.779   -0.002     0.019      0.003
C2    -1.167  0.302   1.516   0.003      -0.030     0.000
C3    -1.345  1.786   1.620   0.011      0.014      -0.018
C4    0.195   -0.184  1.115   -0.013     0.006      -0.004
C5    0.558   0.157   -0.304  0.081      0.057      0.086
O6    -0.127  0.686   -1.128  -0.056     0.056      0.128
O7    1.865   -0.206  -0.548  0.348      0.225      0.832
C8    2.297   -0.354  -1.848  -0.304     0.987      1.483
O9    3.392   0.003   -2.149  -0.319     -0.346     -0.264
C10   1.249   -0.975  -2.659  4.635      -3.434     -5.193
Cl11  0.505   -2.414  -2.084  -0.727     -0.420     0.862
H12   -3.126  -0.226  2.079   0.006      -0.005     -0.002
H13   -1.988  -1.632  1.696   0.000      0.001      0.001
H14   -0.634  2.210   2.331   0.003      -0.004     0.003
H15   -2.350  2.036   1.950   -0.011     0.002      0.000
H16   -1.167  2.262   0.655   -0.003     -0.008     0.014
H17   0.975   0.237   1.755   -0.005     -0.006     -0.012
H18   0.274   -1.269  1.200   -0.007     0.001      0.010
H19   1.980   -1.431  -3.631  -1.975     1.339      2.526
H20   0.633   -0.346  -3.188  -1.666     1.547      -0.456

CC(=O)O/C=C\[C@@H](C=O)CCO:

Energy above the relaxed shape: 0.447 eV

atom  x (Å)   y (Å)   z (Å)   Fx (eV/Å)  Fy (eV/Å)  Fz (eV/Å)
C1    2.862   -1.058  0.527   -0.156     0.644      -0.940
C2    1.815   -0.406  1.367   0.837      -0.653     1.063
O3    1.571   -0.693  2.508   -0.248     -0.093     0.053
O4    1.193   0.590   0.725   -0.468     0.300      -1.133
C5    0.137   1.189   1.366   4.148      -0.113     4.790
C6    -0.909  1.566   0.766   -4.223     0.926      -2.498
C7    -1.221  1.184   -0.660  -0.822     0.359      -0.554
C8    -0.014  1.291   -1.570  -0.113     -1.330     -0.212
O9    0.273   0.459   -2.425  -0.103     1.293      0.782
C10   -2.058  -0.111  -0.832  1.793      -0.011     1.061
C11   -1.452  -1.359  -0.181  0.432      1.233      0.241
O12   -0.197  -1.722  -0.717  0.416      0.289      -1.207
H13   2.327   -1.653  -0.224  0.258      0.095      0.106
H14   3.529   -1.672  1.105   -0.038     -0.202     0.336
H15   3.447   -0.279  0.012   -0.274     -0.347     0.065
H16   0.359   1.428   2.462   -0.459     -0.477     -1.705
H17   -1.710  2.096   1.296   0.603      -0.255     -0.042
H18   -1.881  1.980   -1.072  0.335      -0.122     0.230
H19   0.566   2.206   -1.368  0.208      -0.110     -0.453
H20   -2.185  -0.249  -1.872  -0.182     -0.353     -1.202
H21   -3.017  0.012   -0.399  -1.026     0.369      0.458
H22   -1.286  -1.153  0.898   -0.230     -0.257     -0.518
H23   -2.161  -2.154  -0.292  -0.382     -0.663     0.027
H24   -0.072  -1.282  -1.599  -0.307     -0.523     1.250

C=C(C)C(=O)Cc1ccc(C)cc1:

Energy above the relaxed shape: 0.542 eV

atom  x (Å)   y (Å)   z (Å)   Fx (eV/Å)  Fy (eV/Å)  Fz (eV/Å)
C1    -1.945  1.749   -0.908  -0.003     -0.001     -0.042
C2    -1.704  2.136   0.350   0.018      0.020      0.044
C3    -1.614  3.574   0.759   -0.021     -0.018     0.022
C4    -1.482  1.141   1.438   0.004      0.019      -0.011
O5    -1.205  1.528   2.559   -0.001     0.000      0.001
C6    -1.568  -0.345  1.147   -0.012     -0.028     -0.019
C7    -0.320  -0.856  0.465   0.490      0.422      0.606
C8    -0.396  -1.653  -0.674  0.679      -0.453     -0.598
C9    0.756   -2.134  -1.286  2.139      0.804      1.291
C10   2.143   -1.800  -0.728  -6.534     -1.611     -2.733
C11   3.261   -2.383  -1.417  2.032      -0.201     -0.152
C12   2.090   -1.027  0.358   1.751      1.002      1.495
C13   0.942   -0.547  0.974   -0.986     -0.039     -0.105
H14   -1.982  0.708   -1.192  -0.005     -0.015     0.000
H15   -2.090  2.479   -1.692  -0.003     -0.003     0.004
H16   -2.334  3.795   1.546   0.018      -0.004     -0.022
H17   -0.630  3.791   1.169   0.007      -0.001     0.003
H18   -1.800  4.225   -0.091  -0.005     0.010      -0.009
H19   -2.441  -0.569  0.535   0.010      0.009      0.008
H20   -1.694  -0.834  2.111   -0.013     -0.012     0.012
H21   -1.366  -1.903  -1.087  0.001      -0.017     -0.032
H22   0.672   -2.751  -2.172  0.111      0.011      0.013
H23   4.109   -1.719  -1.262  0.390      -0.192     -0.181
H24   3.125   -2.521  -2.488  -0.204     0.110      0.103
H25   3.516   -3.352  -0.987  0.083      -0.056     -0.039
H26   3.060   -0.773  0.767   0.021      0.275      0.379
H27   1.023   0.074   1.858   0.033      -0.029     -0.040